**Reaction energies, calculated (isolated molecules, 298.15 K, ±0.7 kcal/mol)**

{"reaction": "N#CC1CCC(=O)C(S)C1 + methanol (CO) → COC1(O)CCC(C#N)CC1S", "type": "addition of methanol to the carbonyl group", "delta_h_kcal_per_mol": -14.0, "delta_g_kcal_per_mol": -0.3}
{"reaction": "N#CC1CCC(=O)C(S)C1 + water (O) → N#CC1CCC(O)(O)C(S)C1", "type": "hydration of the carbonyl group", "delta_h_kcal_per_mol": -10.6, "delta_g_kcal_per_mol": 1.7}
{"reaction": "N#CC1CCC(=O)C(S)C1 + hydrogen cyanide (C#N) → N#CC1CCC(O)(C#N)C(S)C1", "type": "addition of hydrogen cyanide to the carbonyl group", "delta_h_kcal_per_mol": -15.0, "delta_g_kcal_per_mol": -3.0}
{"reaction": "N#CC1CCC(=O)C(S)C1 + water (O) → NC(=O)C1CCC(=O)C(S)C1", "type": "addition of water to the C≡N bond", "delta_h_kcal_per_mol": -17.6, "delta_g_kcal_per_mol": -6.8}
{"reaction": "Nc1ccncc1C1CC1 + hydrogen ([H][H]) → CCCc1cnccc1N", "type": "opening of the three-membered ring with hydrogen", "delta_h_kcal_per_mol": -35.1, "delta_g_kcal_per_mol": -27.5}
{"reaction": "Nc1ccncc1C1CC1 + chlorine (ClCl) → Nc1ccncc1C1CC1Cl + hydrogen chloride (Cl)", "type": "chlorination of a saturated carbon", "delta_h_kcal_per_mol": -28.8, "delta_g_kcal_per_mol": -28.4}
{"reaction": "Nc1ccncc1C1CC1 + chlorine (ClCl) → Nc1ccncc1C1(Cl)CC1 + hydrogen chloride (Cl)", "type": "chlorination of a saturated carbon", "delta_h_kcal_per_mol": -29.6, "delta_g_kcal_per_mol": -28.9}
{"reaction": "Nc1ccncc1C1CC1 + nitric acid (O[N+](=O)[O-]) → Nc1ccnc([N+](=O)[O-])c1C1CC1 + water (O)", "type": "nitration of the aromatic ring with nitric acid", "delta_h_kcal_per_mol": -28.3, "delta_g_kcal_per_mol": -27.0}
{"reaction": "CS(=O)(=O)CNC(=O)Cc1ccccc1 + chlorine (ClCl) → CS(=O)(=O)C(Cl)NC(=O)Cc1ccccc1 + hydrogen chloride (Cl)", "type": "chlorination of a saturated carbon", "delta_h_kcal_per_mol": -24.0, "delta_g_kcal_per_mol": -23.8}
{"reaction": "CS(=O)(=O)CNC(=O)Cc1ccccc1 + nitric acid (O[N+](=O)[O-]) → CS(=O)(=O)CNC(=O)Cc1ccc([N+](=O)[O-])cc1 + water (O)", "type": "nitration of the aromatic ring with nitric acid", "delta_h_kcal_per_mol": -28.8, "delta_g_kcal_per_mol": -27.3}
{"reaction": "CS(=O)(=O)CNC(=O)Cc1ccccc1 + methane (C) → ethylbenzene (CCc1ccccc1) + CS(=O)(=O)CNC=O", "type": "exchange of groups with methane", "delta_h_kcal_per_mol": 10.5, "delta_g_kcal_per_mol": 7.0}
{"reaction": "CS(=O)(=O)CNC(=O)Cc1ccccc1 + chlorine (ClCl) → CS(=O)(=O)CNC(=O)Cc1ccc(Cl)cc1 + hydrogen chloride (Cl)", "type": "chlorination of the aromatic ring", "delta_h_kcal_per_mol": -29.0, "delta_g_kcal_per_mol": -28.3}